## Isomers of C11H18F3NO3S, computed (isolated molecules, 298.15 K, from a machine-learned potential, ±1.2 kJ/mol)

isomer,relative enthalpy (kJ/mol)
COC(=O)[C@@]1(C(C)(C)C)NC[C@H](OC(F)(F)F)[C@H]1S,0
COC(=O)[C@@]1(C(C)(C)C)NC[C@@H](OC(F)(F)F)[C@H]1S,5
COC(=O)[C@@]1(C(C)(C)C)NC[C@@H](OC(F)(F)F)[C@@H]1S,8
COC(=O)[C@@]1(C(C)(C)C)NC[C@H](OC(F)(F)F)[C@@H]1S,17